**Acidities, calculated (isolated molecules, 298.15 K, machine-learned potential, ±2 kJ/mol)**

CC(C)(CC(N)=O)S(C)(=O)=O:

| ion formed | atom | deprotonation enthalpy (kJ/mol) |
| --- | --- | --- |
| CC(C)(CC([NH-])=O)S(C)(=O)=O | N | 1458.4 |
| CC(C)([CH-]C(N)=O)S(C)(=O)=O | C | 1486.7 |
| [CH2-]S(=O)(=O)C(C)(C)CC(N)=O | C | 1489.6 |

CC(C)(CC(N)=O)[N+](=O)[O-]:

| ion formed | atom | deprotonation enthalpy (kJ/mol) |
| --- | --- | --- |
| CC(C)(CC([NH-])=O)[N+](=O)[O-] | N | 1463.9 |
| CC(C)([CH-]C(N)=O)[N+](=O)[O-] | C | 1507.9 |